Computed geometry (gas phase, Å, at the energy minimum):

N#Cc1ccc([C@@H]2C=C(O)C2)cc1, C11H9NO:

Rotational constants (GHz): 2.804, 0.354, 0.331

22
N#Cc1ccc([C@@H]2C=C(O)C2)cc1
C 0.9658 -1.7657 1.0544
C 0.8160 -0.5402 0.4261
C 0.6683 1.7518 -1.5698
N 0.1913 -4.9977 2.1779
H 1.8799 -2.0101 1.5758
H 1.6239 0.1791 0.4515
C -1.2563 -2.3934 0.3380
H -1.4433 1.1247 -1.5031
O 1.3812 3.9287 -0.5652
C 0.0745 -3.9699 1.6568
C -0.0741 -2.6980 1.0115
C -0.3656 -0.2180 -0.2462
H 2.0548 3.9815 -1.2486
C -1.3928 -1.1596 -0.2835
C 0.6702 2.7993 -0.7326
H -2.3110 -0.9242 -0.8051
C -0.5405 1.1262 -0.8911
H 1.2669 1.4460 -2.4144
H -2.0556 -3.1194 0.3051
H -0.2765 2.0942 1.1215
H -1.3766 3.0054 0.0516
C -0.5008 2.3591 0.0892

NC(=O)C1=C[C@@H](C(F)F)C1, C6H7F2NO:

Rotational constants (GHz): 3.403, 0.630, 0.557

17
NC(=O)C1=C[C@@H](C(F)F)C1
C -1.5221 1.3596 -1.3350
C -0.2597 0.5514 -1.2882
H 1.7477 -1.7069 3.0821
N 1.4249 -1.1080 2.3448
H 0.2847 0.6964 -2.2212
H 0.1627 1.4759 0.7144
H -0.9448 -1.7313 -1.2605
F -1.2293 2.6707 -1.5499
H -2.1138 1.2904 -0.4214
O 0.2465 -2.7950 1.3915
H 1.6269 1.0048 -0.1783
F -2.2992 0.9498 -2.3720
C -0.4324 -0.8826 -0.8347
C 0.2838 -0.7048 0.2854
H 1.8011 -0.1837 2.2616
C 0.5830 0.7579 0.0095
C 0.6398 -1.6446 1.3719

NC(=O)C1=C[C@@H](F)C1, C5H6FNO:

Rotational constants (GHz): 5.442, 1.165, 1.004

14
NC(=O)C1=C[C@@H](F)C1
F 0.9240 1.1993 -2.5908
H 0.9753 -1.4596 -0.7183
N 0.0760 -0.6653 2.2958
C 0.1619 0.2737 -1.9092
C -0.8529 0.8283 -0.9464
H -0.1394 -0.7393 3.2728
H -0.2266 -0.4348 -2.6390
C -0.7557 0.0634 1.5042
H 1.8271 0.0939 -0.4806
C 0.8674 -0.3757 -0.6876
H -1.7257 1.4505 -1.0643
O -1.7873 0.5667 1.9041
H 0.9628 -0.9884 1.9615
C -0.3070 0.1872 0.0978